## Computed isomers of C9H14ClN5O (gas phase, 298.15 K, from a machine-learned potential, ±1.1 kJ/mol)

isomer	ΔH relative to the lowest isomer listed (kJ/mol)
O=C(Nc1cn[nH]n1)N[C@@H]1CCC[C@H](Cl)C1	0.0
O=C(Nc1cn[nH]n1)N[C@@H]1CCC[C@@H](Cl)C1	1.9